Calculated effects of one substituent (isolated molecules, 298.15 K, machine-learned potential, ±0.5 kcal/mol):

Deprotonation enthalpy:

{"substituent": "dimethylphosphino", "molecule": "CP(C)CC(=O)C(O)CCl", "product": "CP(C)CC(=O)C([O-])CCl", "deprotonation_enthalpy_kcal_per_mol": 354.0}
{"substituent": "aminomethyl", "molecule": "NCCC(=O)C(O)CCl", "product": "NCCC(=O)C([O-])CCl", "deprotonation_enthalpy_kcal_per_mol": 360.1}
{"substituent": "hydroxy", "molecule": "O=C(CO)C(O)CCl", "product": "O=C(CO)C([O-])CCl", "deprotonation_enthalpy_kcal_per_mol": 346.0}
{"substituent": "methylthio", "molecule": "CSCC(=O)C(O)CCl", "product": "CSCC(=O)C([O-])CCl", "deprotonation_enthalpy_kcal_per_mol": 356.7}
{"substituent": "methylsulfonyl", "molecule": "CS(=O)(=O)CC(=O)C(O)CCl", "product": "CS(=O)(=O)CC(=O)C([O-])CCl", "deprotonation_enthalpy_kcal_per_mol": 346.2}
{"substituent": "methoxymethyl", "molecule": "COCCC(=O)C(O)CCl", "product": "COCCC(=O)C([O-])CCl", "deprotonation_enthalpy_kcal_per_mol": 358.7}
{"substituent": "H", "molecule": "CC(=O)C(O)CCl", "product": "CC(=O)C([O-])CCl", "deprotonation_enthalpy_kcal_per_mol": 357.0}
{"substituent": "chloromethyl", "molecule": "O=C(CCCl)C(O)CCl", "product": "O=C(CCCl)C([O-])CCl", "deprotonation_enthalpy_kcal_per_mol": 349.9}

Hydration of the carbonyl group with O:

{"substituent": "ethyl", "molecule": "CCC1CC1=O", "product": "CCC1CC1(O)O", "reaction_enthalpy_kcal_per_mol": -17.0}
{"substituent": "chloro", "molecule": "O=C1CC1Cl", "product": "OC1(O)CC1Cl", "reaction_enthalpy_kcal_per_mol": -19.1}
{"substituent": "dihydroxyboryl", "molecule": "O=C1CC1B(O)O", "product": "OB(O)C1CC1(O)O", "reaction_enthalpy_kcal_per_mol": -18.1}
{"substituent": "vinyl", "molecule": "C=CC1CC1=O", "product": "C=CC1CC1(O)O", "reaction_enthalpy_kcal_per_mol": -18.2}
{"substituent": "4-(trifluoromethyl)phenyl", "molecule": "O=C1CC1c1ccc(C(F)(F)F)cc1", "product": "OC1(O)CC1c1ccc(C(F)(F)F)cc1", "reaction_enthalpy_kcal_per_mol": -18.4}
{"substituent": "methoxycarbonyl", "molecule": "COC(=O)C1CC1=O", "product": "COC(=O)C1CC1(O)O", "reaction_enthalpy_kcal_per_mol": -18.4}
{"substituent": "carbamoyl", "molecule": "NC(=O)C1CC1=O", "product": "NC(=O)C1CC1(O)O", "reaction_enthalpy_kcal_per_mol": -19.9}
{"substituent": "phenoxy", "molecule": "O=C1CC1Oc1ccccc1", "product": "OC1(O)CC1Oc1ccccc1", "reaction_enthalpy_kcal_per_mol": -20.8}
{"substituent": "allyl", "molecule": "C=CCC1CC1=O", "product": "C=CCC1CC1(O)O", "reaction_enthalpy_kcal_per_mol": -17.7}
{"substituent": "2-hydroxyethyl", "molecule": "O=C1CC1CCO", "product": "OCCC1CC1(O)O", "reaction_enthalpy_kcal_per_mol": -18.9}
{"substituent": "methoxymethyl", "molecule": "COCC1CC1=O", "product": "COCC1CC1(O)O", "reaction_enthalpy_kcal_per_mol": -18.4}
{"substituent": "4-nitrophenyl", "molecule": "O=C1CC1c1ccc([N+](=O)[O-])cc1", "product": "O=[N+]([O-])c1ccc(C2CC2(O)O)cc1", "reaction_enthalpy_kcal_per_mol": -18.6}
{"substituent": "acetoxy", "molecule": "CC(=O)OC1CC1=O", "product": "CC(=O)OC1CC1(O)O", "reaction_enthalpy_kcal_per_mol": -21.1}
{"substituent": "ethynyl", "molecule": "C#CC1CC1=O", "product": "C#CC1CC1(O)O", "reaction_enthalpy_kcal_per_mol": -18.6}
{"substituent": "4-methoxyphenyl", "molecule": "COc1ccc(C2CC2=O)cc1", "product": "COc1ccc(C2CC2(O)O)cc1", "reaction_enthalpy_kcal_per_mol": -16.9}
{"substituent": "benzyl", "molecule": "O=C1CC1Cc1ccccc1", "product": "OC1(O)CC1Cc1ccccc1", "reaction_enthalpy_kcal_per_mol": -17.4}
{"substituent": "cyclopropyl", "molecule": "O=C1CC1C1CC1", "product": "OC1(O)CC1C1CC1", "reaction_enthalpy_kcal_per_mol": -16.3}
{"substituent": "methylsulfonyl", "molecule": "CS(=O)(=O)C1CC1=O", "product": "CS(=O)(=O)C1CC1(O)O", "reaction_enthalpy_kcal_per_mol": -18.8}
{"substituent": "trimethylsilyl", "molecule": "C[Si](C)(C)C1CC1=O", "product": "C[Si](C)(C)C1CC1(O)O", "reaction_enthalpy_kcal_per_mol": -14.6}
{"substituent": "isopropyl", "molecule": "CC(C)C1CC1=O", "product": "CC(C)C1CC1(O)O", "reaction_enthalpy_kcal_per_mol": -16.8}